Reaction energies (computed, gas phase, 298.15 K, ±0.03 eV)

| reaction | type | reaction enthalpy (eV) | ΔG (eV) |
| --- | --- | --- | --- |
| C=CCC(=C)COC=C + bromine (BrBr) = C=CCC(Br)(CBr)COC=C | addition of bromine to the C=C bond | -1.243 | -0.725 |
| C=CCC(=C)COC=C + methane (C) = C=CCC=C + C=COCC | exchange of groups with methane | 0.211 | 0.131 |
| C=CCC(=C)COC=C + hydrogen chloride (Cl) = C=COCC(=C)CCCCl | addition of hydrogen chloride to the C=C bond | -0.644 | -0.139 |
| C=CCC(=C)COC=C + chlorine (ClCl) = C=COCC(=C)C(Cl)C=C + hydrogen chloride (Cl) | chlorination of a saturated carbon | -1.240 | -1.201 |
| NC1CCCC(C2CC2)C1 + chlorine (ClCl) = NC1(Cl)CCCC(C2CC2)C1 + hydrogen chloride (Cl) | chlorination of a saturated carbon | -1.655 | -1.611 |
| NC1CCCC(C2CC2)C1 + chlorine (ClCl) = NC1CCCC(Cl)(C2CC2)C1 + hydrogen chloride (Cl) | chlorination of a saturated carbon | -1.430 | -1.378 |
| NC1CCCC(C2CC2)C1 + hydrogen ([H][H]) = CCCC1CCCC(N)C1 | opening of the three-membered ring with hydrogen | -1.518 | -1.192 |
| NC1CCCC(C2CC2)C1 + hydrogen ([H][H]) = CC(C)C1CCCC(N)C1 | opening of the three-membered ring with hydrogen | -1.541 | -1.195 |